Computed enthalpies of homolysis (gas phase, 298.15 K, ±0.5 kcal/mol):

CN(C)N1CCN([N+](=O)[O-])CC1

| bond | radicals formed | enthalpy of homolysis (kcal/mol) |
| --- | --- | --- |
| C-H | CN(C)N1C[CH]N([N+](=O)[O-])CC1 + [H] | 94.5 |
| C-H | CN(C)N1[CH]CN([N+](=O)[O-])CC1 + [H] | 93.2 |
| C-H | [CH2]N(C)N1CCN([N+](=O)[O-])CC1 + [H] | 93.1 |
| C-N | [CH3] + C[N]N1CCN([N+](=O)[O-])CC1 | 65.0 |
| N-N | C[N]C + O=[N+]([O-])N1CC[N]CC1 | 58.1 |
| N-N | CN(C)N1CC[N]CC1 + O=[N+][O-] | 48.9 |

Cn1nnc(S)n1

| bond | radicals formed | enthalpy of homolysis (kcal/mol) |
| --- | --- | --- |
| C-H | [CH2]n1nnc(S)n1 + [H] | 95.6 |
| C-S | Cn1n[c]nn1 + [SH] | 95.6 |
| C-N | [CH3] + SC1=N[N]N=N1 | 90.7 |
| S-H | Cn1nnc([S])n1 + [H] | 84.6 |

N#CCc1ccc(CC(=O)O)s1

| bond | radicals formed | enthalpy of homolysis (kcal/mol) |
| --- | --- | --- |
| C-H | N#CCc1[c]cc(CC(=O)O)s1 + [H] | 116.0 |
| C-H | N#CCc1c[c]c(CC(=O)O)s1 + [H] | 115.3 |
| O-H | N#CCc1ccc(CC([O])=O)s1 + [H] | 109.9 |
| C-O | N#CCc1ccc(C[C]=O)s1 + [OH] | 108.6 |
| C-C | [C]#N + [CH2]c1ccc(CC(=O)O)s1 | 103.5 |
| C-C | N#CCc1cc[c]s1 + [CH2]C(=O)O | 102.3 |
| C-C | [CH2]C#N + O=C(O)Cc1cc[c]s1 | 99.0 |
| C-H | N#C[CH]c1ccc(CC(=O)O)s1 + [H] | 79.5 |
| C-H | N#CCc1ccc([CH]C(=O)O)s1 + [H] | 79.2 |
| C-C | [CH2]c1ccc(CC#N)s1 + O=[C]O | 75.5 |